Distorted molecules: calculated positions (Å) and forces (eV/Å, ±0.009); atoms in the order of the SMILES, hydrogens last

**O=C([SiH3])CCC(=O)CCl**

Energy above the relaxed shape: 6.174 eV

| atom | x (Å) | y (Å) | z (Å) | Fx (eV/Å) | Fy (eV/Å) | Fz (eV/Å) |
| --- | --- | --- | --- | --- | --- | --- |
| O1 | -1.039 | 0.631 | -0.943 | -1.443 | 0.619 | -2.311 |
| C2 | -0.178 | -0.019 | -1.590 | -2.044 | 1.110 | 6.697 |
| Si3 | -0.612 | -0.625 | -3.296 | 13.044 | 2.013 | 1.039 |
| C4 | 0.844 | -0.300 | -0.453 | 5.897 | -4.363 | -10.667 |
| C5 | 0.891 | 0.300 | 0.775 | 1.719 | 5.446 | 2.413 |
| C6 | -0.188 | -0.351 | 1.433 | -1.463 | 5.615 | 5.326 |
| O7 | -0.348 | -1.466 | 1.692 | -0.319 | -5.419 | -0.743 |
| C8 | -0.948 | 0.586 | 2.422 | -0.300 | -3.826 | 1.799 |
| Cl9 | 0.056 | 1.347 | 3.582 | 2.960 | 1.019 | 1.678 |
| H10 | -1.732 | -0.336 | -3.443 | -11.431 | 1.725 | -1.692 |
| H11 | 0.289 | -1.677 | -3.269 | 0.395 | -2.292 | -0.831 |
| H12 | 0.253 | 0.616 | -4.000 | -1.157 | -1.766 | 0.387 |
| H13 | 1.751 | -0.045 | -1.122 | -0.166 | 0.014 | 1.081 |
| H14 | 1.074 | -1.413 | -0.497 | -0.614 | 0.963 | 0.673 |
| H15 | 1.901 | 0.325 | 1.333 | -1.592 | -1.014 | -0.840 |
| H16 | 0.727 | 1.479 | 0.753 | -0.166 | -2.436 | -0.242 |
| H17 | -1.471 | -0.077 | 3.143 | -0.474 | 0.136 | -1.318 |
| H18 | -1.463 | 1.424 | 2.265 | -2.846 | 2.457 | -2.450 |

Bond to hydrogen, length, relaxed length, force on H away from its neighbour:
Si3–H10 1.166 1.469 11.621
Si3–H11 1.385 1.475 1.981
Si3–H12 1.669 1.476 -2.077
C4–H13 1.156 1.093 -0.753
C4–H14 1.137 1.093 -1.093
C5–H15 1.154 1.091 -1.821
C5–H16 1.191 1.089 -2.385
C8–H17 1.110 1.084 -0.714
C8–H18 0.996 1.088 3.925

**O=C(CCO)NCCc1ccccc1**

Energy above the relaxed shape: 5.303 eV

| atom | x (Å) | y (Å) | z (Å) | Fx (eV/Å) | Fy (eV/Å) | Fz (eV/Å) |
| --- | --- | --- | --- | --- | --- | --- |
| O1 | -0.709 | 0.185 | 2.504 | -1.800 | 5.121 | 5.227 |
| C2 | -0.785 | -0.692 | 1.770 | 4.555 | -2.400 | -4.645 |
| C3 | -2.014 | -1.395 | 1.253 | 1.970 | 4.183 | -2.526 |
| C4 | -3.114 | -1.004 | 2.083 | -4.079 | -2.750 | 5.666 |
| O5 | -3.523 | 0.330 | 2.311 | -3.086 | -2.611 | -2.589 |
| N6 | 0.533 | -1.010 | 1.235 | -6.284 | -6.057 | -4.754 |
| C7 | 1.653 | -0.302 | 1.236 | 4.199 | 4.354 | 5.881 |
| C8 | 1.703 | 1.127 | 0.621 | -2.219 | -0.987 | -2.803 |
| C9 | 1.381 | 0.958 | -0.953 | 2.516 | -0.613 | 1.578 |
| C10 | 2.491 | 0.457 | -1.794 | -5.299 | 2.186 | 2.053 |
| C11 | 2.307 | 0.268 | -3.079 | -7.829 | 1.145 | -0.972 |
| C12 | 0.857 | 0.478 | -3.575 | 4.199 | -2.139 | -2.611 |
| C13 | -0.112 | 0.883 | -2.697 | -3.557 | -0.731 | -9.878 |
| C14 | 0.111 | 1.131 | -1.466 | 2.256 | 0.589 | 5.879 |
| H15 | -2.250 | -0.933 | 0.202 | 0.831 | -1.129 | 1.466 |
| H16 | -1.721 | -2.380 | 1.221 | -0.369 | -2.510 | -0.269 |
| H17 | -4.004 | -1.573 | 1.726 | 0.369 | 0.731 | 0.224 |
| H18 | -3.007 | -1.479 | 3.261 | 0.182 | 0.895 | -3.070 |
| H19 | -2.786 | 0.764 | 2.552 | 3.985 | 2.540 | 1.459 |
| H20 | 0.408 | -1.559 | 0.314 | 0.296 | 0.900 | 1.961 |
| H21 | 2.562 | -0.893 | 1.101 | -0.292 | -0.034 | -0.850 |
| H22 | 1.824 | -0.090 | 2.452 | -0.209 | -0.115 | -2.584 |
| H23 | 0.883 | 1.770 | 1.009 | 0.636 | -0.538 | 0.119 |
| H24 | 2.650 | 1.605 | 0.775 | 0.485 | 0.089 | 0.077 |
| H25 | 3.384 | 0.476 | -1.392 | 4.428 | -0.334 | 2.133 |
| H26 | 2.982 | -0.007 | -3.737 | 3.262 | -1.278 | -2.958 |
| H27 | 0.706 | 0.141 | -4.757 | -0.002 | 1.295 | 3.402 |
| H28 | -1.121 | 1.094 | -3.307 | 1.855 | -0.544 | 2.088 |
| H29 | -0.699 | 1.378 | -0.861 | -0.995 | 0.743 | 1.299 |

Bond to hydrogen, length, relaxed length, force on H away from its neighbour:
C3–H15 1.172 1.094 -1.927
C3–H16 1.028 1.092 2.308
C4–H17 1.115 1.088 -0.739
C4–H18 1.275 1.094 -3.155
O5–H19 0.889 0.964 4.941
N6–H20 1.079 1.005 -2.165
C7–H21 1.093 1.089 -0.120
C7–H22 1.246 1.087 -2.570
C8–H23 1.112 1.089 -0.739
C8–H24 1.072 1.092 0.479
C10–H25 0.979 1.084 4.906
C11–H26 0.982 1.081 4.582
C12–H27 1.238 1.081 -3.599
C13–H28 1.198 1.081 -2.722
C14–H29 1.041 1.082 1.706